# Electron affinities of radicals (computed, gas phase, 298.15 K, from a machine-learned potential, ±0.02 eV)

radical                 anion                    electron affinity (eV)
[NH]c1cc(C(=O)O)ccn1    [NH-]c1cc(C(=O)O)ccn1    2.369
Nc1cc(C([O])=O)ccn1     Nc1cc(C(=O)[O-])ccn1     3.818
[NH]c1cc(C(F)(F)F)ccn1  [NH-]c1cc(C(F)(F)F)ccn1  2.510